One bond to hydrogen stretched or pressed: computed positions (Å) and forces (eV/Å, ±0.009); atoms in the order of the SMILES, hydrogens last

| molecule | bond | relaxed length (Å) | length (Å) | force on H, away from its neighbour (eV/Å) | energy above the relaxed shape (eV) |
| --- | --- | --- | --- | --- | --- |
| C#CCN(C=O)CCc1ccccc1 | C7–H20 | 1.088 | 1.000 | 3.771 | 0.152 |
| CC(=O)NC=C=CS | C1–H10 | 1.088 | 1.001 | 3.738 | 0.149 |
| C=CS(=O)(=O)CCS | C1–H9 | 1.081 | 0.952 | 6.659 | 0.378 |
| O=C(F)/C=C/[C@@H](O)CO | C6–H12 | 1.098 | 1.428 | -4.073 | 0.924 |
| [SiH3][C@@H](Br)CC1CCC1 | C4–H14 | 1.094 | 1.203 | -2.569 | 0.156 |
| COCC/N=C\C(C)(C)C | C3–H15 | 1.094 | 1.314 | -3.731 | 0.504 |

C#CCN(C=O)CCc1ccccc1

atom x y z Fx Fy Fz
C1 -1.603 -1.641 -3.326 0.023 0.012 0.015
C2 -0.815 -1.015 -2.664 -0.012 -0.004 -0.003
C3 0.134 -0.262 -1.836 0.022 0.010 0.001
N4 0.904 -1.118 -0.956 -0.011 0.068 -0.068
C5 2.241 -1.260 -1.112 -0.024 -0.003 0.000
O6 2.948 -1.939 -0.393 -0.005 -0.006 0.009
C7 0.235 -1.834 0.118 -1.332 3.298 -0.128
C8 0.414 -1.147 1.475 -0.069 0.056 -0.015
C9 -0.058 0.278 1.443 0.025 0.034 0.013
C10 0.846 1.319 1.237 -0.026 -0.019 0.008
C11 0.404 2.632 1.110 0.003 0.029 -0.005
C12 -0.953 2.923 1.192 -0.010 -0.010 0.005
C13 -1.864 1.893 1.410 0.001 0.012 -0.011
C14 -1.417 0.583 1.532 -0.023 -0.027 0.009
H15 -2.290 -2.193 -3.918 -0.012 -0.006 -0.007
H16 -0.408 0.482 -1.249 -0.002 0.001 0.001
H17 0.830 0.277 -2.478 -0.005 -0.001 0.000
H18 2.635 -0.688 -1.966 0.001 0.003 0.003
H19 -0.820 -1.901 -0.144 -0.032 0.051 0.000
H20 0.614 -2.759 0.158 1.431 -3.485 0.165
H21 -0.145 -1.717 2.220 0.001 -0.006 0.007
H22 1.468 -1.191 1.743 0.021 -0.004 0.003
H23 1.903 1.095 1.174 0.019 0.000 -0.003
H24 1.118 3.429 0.951 -0.006 -0.011 0.003
H25 -1.300 3.942 1.096 0.008 -0.003 0.000
H26 -2.921 2.111 1.483 0.006 -0.002 0.001
H27 -2.131 -0.216 1.698 0.007 0.015 -0.002

CC(=O)NC=C=CS

atom x y z Fx Fy Fz
C1 -2.567 -0.622 1.263 -0.523 1.759 -3.015
C2 -1.485 -1.025 0.295 -0.012 -0.016 -0.102
O3 -1.448 -2.121 -0.229 -0.002 0.039 0.042
N4 -0.527 -0.073 0.060 0.016 0.035 0.008
C5 0.558 -0.312 -0.790 0.044 0.038 0.004
C6 1.496 0.570 -1.042 -0.049 -0.041 0.007
C7 2.456 1.417 -1.297 0.019 0.001 0.007
S8 3.967 1.583 -0.399 0.002 0.021 -0.019
H9 -3.528 -0.913 0.848 0.031 0.051 -0.049
H10 -2.433 -1.129 2.116 0.497 -1.895 3.184
H11 -2.570 0.443 1.481 -0.010 0.048 -0.056
H12 -0.599 0.823 0.508 -0.003 -0.015 -0.008
H13 0.549 -1.300 -1.228 -0.002 -0.020 -0.013
H14 2.390 2.114 -2.124 -0.001 0.012 -0.007
H15 3.730 0.590 0.463 -0.005 -0.019 0.017

C=CS(=O)(=O)CCS

atom x y z Fx Fy Fz
C1 0.679 2.108 1.301 0.299 3.533 -5.370
C2 -0.082 1.809 0.253 0.023 0.101 -0.117
S3 -1.224 0.475 0.340 0.031 -0.022 -0.012
O4 -2.467 0.937 -0.201 -0.024 0.007 -0.004
O5 -1.161 -0.091 1.657 0.012 0.026 0.014
C6 -0.554 -0.718 -0.798 -0.034 -0.008 0.006
C7 0.737 -1.341 -0.301 0.015 0.000 0.012
S8 1.436 -2.517 -1.489 -0.006 -0.012 -0.005
H9 0.629 1.584 2.094 -0.311 -3.645 5.564
H10 1.347 2.956 1.276 -0.014 0.017 -0.071
H11 -0.099 2.369 -0.672 -0.014 -0.020 -0.004
H12 -0.432 -0.220 -1.759 0.003 0.004 -0.005
H13 -1.351 -1.457 -0.895 0.016 0.014 0.002
H14 0.584 -1.821 0.661 0.005 0.002 -0.011
H15 1.507 -0.580 -0.175 -0.007 -0.008 0.002
H16 0.457 -3.423 -1.401 0.007 0.009 0.001

O=C(F)/C=C/[C@@H](O)CO

atom x y z Fx Fy Fz
O1 3.533 0.763 -0.200 0.011 0.022 -0.015
C2 3.035 -0.163 0.347 -0.042 -0.021 0.029
F3 3.781 -0.979 1.122 -0.006 0.006 -0.003
C4 1.632 -0.604 0.323 0.031 -0.048 0.034
C5 0.748 0.074 -0.409 -0.199 -0.087 -0.351
C6 -0.695 -0.282 -0.508 -0.657 -0.854 -2.742
O7 -0.956 -1.437 0.253 0.142 0.404 -0.468
C8 -1.565 0.869 -0.035 -0.165 -0.190 -0.480
O9 -2.906 0.420 -0.183 0.028 0.032 0.046
H10 1.355 -1.475 0.895 0.012 -0.011 -0.006
H11 1.083 0.936 -0.973 -0.026 0.010 0.006
H12 -1.006 -0.516 -1.882 0.918 0.757 3.897
H13 -1.912 -1.524 0.290 -0.087 0.021 -0.004
H14 -1.334 1.085 1.010 0.045 -0.057 0.026
H15 -1.376 1.758 -0.641 0.014 -0.003 0.005
H16 -3.491 1.025 0.273 -0.021 0.022 0.024

[SiH3][C@@H](Br)CC1CCC1

atom x y z Fx Fy Fz
Si1 0.996 3.219 0.099 -0.022 0.009 0.008
C2 1.033 1.353 0.311 -0.054 0.018 0.097
Br3 1.961 1.014 2.013 0.002 0.007 -0.013
C4 -0.340 0.698 0.308 -1.243 0.827 1.705
C5 -0.300 -0.812 0.388 -0.050 0.055 0.143
C6 0.365 -1.596 -0.765 -0.018 -0.008 -0.025
C7 -0.734 -2.671 -0.596 -0.001 0.032 -0.005
C8 -1.596 -1.608 0.120 0.007 -0.024 0.013
H9 0.190 3.803 1.186 0.015 -0.005 -0.004
H10 2.363 3.765 0.118 0.002 -0.003 -0.001
H11 0.358 3.525 -1.201 0.000 0.001 0.000
H12 1.675 0.885 -0.435 -0.011 -0.013 -0.011
H13 -0.830 0.985 -0.630 -0.055 0.035 0.062
H14 -1.005 1.149 1.203 1.412 -0.949 -1.925
H15 0.134 -1.124 1.340 -0.005 0.002 -0.022
H16 1.403 -1.899 -0.651 0.015 0.005 0.006
H17 0.248 -1.063 -1.711 -0.001 -0.004 -0.004
H18 -1.136 -3.133 -1.494 -0.002 -0.003 -0.011
H19 -0.417 -3.450 0.094 0.007 -0.002 0.005
H20 -2.193 -1.918 0.975 0.007 0.009 -0.006
H21 -2.235 -1.078 -0.589 -0.002 0.010 -0.010

COCC/N=C\C(C)(C)C

atom x y z Fx Fy Fz
C1 -1.231 -2.533 -2.533 -0.011 -0.040 -0.057
O2 -0.957 -1.466 -1.657 -0.346 -0.049 0.238
C3 -2.115 -1.052 -0.966 -1.040 -2.459 1.409
C4 -1.714 0.010 0.032 -0.096 -0.216 0.112
N5 -0.988 -0.609 1.124 0.038 0.015 0.042
C6 0.174 -0.238 1.480 -0.012 0.016 -0.007
C7 1.102 0.864 0.973 0.007 0.013 0.004
C8 0.455 2.247 1.109 0.006 -0.019 -0.017
C9 1.540 0.600 -0.471 0.017 0.010 0.011
C10 2.347 0.838 1.862 0.004 -0.001 -0.010
H11 -0.301 -2.795 -3.029 0.017 0.015 -0.010
H12 -1.973 -2.249 -3.287 0.007 0.002 0.014
H13 -1.606 -3.404 -1.987 0.004 0.042 0.021
H14 -2.848 -0.645 -1.674 -0.074 -0.200 0.088
H15 -2.657 -2.068 -0.334 1.506 2.902 -1.798
H16 -2.625 0.440 0.453 -0.006 -0.005 -0.007
H17 -1.180 0.799 -0.497 0.004 -0.025 -0.040
H18 0.589 -0.814 2.310 -0.008 0.000 -0.002
H19 0.138 2.424 2.137 -0.004 0.000 0.003
H20 1.184 3.015 0.844 0.003 0.004 0.002
H21 -0.410 2.372 0.463 -0.003 0.004 0.005
H22 2.261 1.362 -0.774 -0.004 0.000 -0.004
H23 0.712 0.606 -1.173 -0.011 0.003 -0.009
H24 2.023 -0.374 -0.550 0.003 -0.012 0.001
H25 2.846 -0.130 1.803 0.000 -0.003 0.004
H26 3.054 1.604 1.543 0.001 0.003 0.001
H27 2.089 1.025 2.905 -0.001 -0.001 0.006